Relaxed molecules, calculated positions (Å). Atoms in the order of the SMILES, hydrogens last

CS(=O)(=O)COC(=O)OCN

atom  x (Å)   y (Å)   z (Å)
C1    -2.090  0.121   -2.370
S2    -1.968  -1.152  -1.154
O3    -3.208  -1.865  -1.096
O4    -0.728  -1.837  -1.353
C5    -1.847  -0.239  0.383
O6    -0.675  0.544   0.379
C7    0.376   0.006   1.046
O8    0.323   -0.961  1.753
O9    1.433   0.752   0.792
C10   2.659   0.291   1.466
N11   3.747   1.115   1.122
H12   -3.015  0.669   -2.222
H13   -2.098  -0.389  -3.330
H14   -1.219  0.766   -2.288
H15   -1.840  -0.986  1.175
H16   -2.707  0.420   0.466
H17   2.468   0.322   2.534
H18   2.829   -0.734  1.152
H19   3.612   2.071   1.410
H20   3.949   1.090   0.133

CN(/C=C/N)CS

atom  x (Å)   y (Å)   z (Å)
C1    1.688   -0.034  -0.541
N2    0.739   0.516   0.403
C3    -0.602  0.544   -0.017
C4    -1.070  0.120   -1.198
N5    -2.430  0.145   -1.567
C6    0.911   0.058   1.750
S7    0.659   -1.746  2.046
H8    2.687   0.046   -0.118
H9    1.651   0.543   -1.463
H10   1.491   -1.087  -0.770
H11   -1.279  0.976   0.713
H12   -0.419  -0.331  -1.932
H13   -2.570  0.453   -2.516
H14   -2.994  0.707   -0.948
H15   1.934   0.242   2.073
H16   0.234   0.604   2.402
H17   -0.630  -1.756  1.686